Distorted molecules, calculated positions (Å) and forces (eV/Å, ±0.009). Atoms in the order of the SMILES, hydrogens last

CC1C=CC=CC=C1:

Energy above the relaxed shape: 0.290 eV

{"atoms": ["C", "C", "C", "C", "C", "C", "C", "C", "H", "H", "H", "H", "H", "H", "H", "H", "H", "H"],
 "positions": [[-1.247, -1.879, -0.822], [-0.538, -0.636, -0.483], [0.944, -0.709, -0.511], [1.751, 0.367, -0.441], [1.307, 1.714, -0.112], [0.296, 1.99, 0.758], [-0.553, 1.073, 1.423], [-0.845, -0.192, 0.944], [-0.983, -2.133, -1.882], [-0.962, -2.695, -0.224], [-2.333, -1.745, -0.791], [-0.835, 0.218, -1.116], [1.407, -1.674, -0.707], [2.838, 0.294, -0.617], [1.888, 2.513, -0.441], [0.177, 3.051, 1.012], [-0.856, 1.297, 2.414], [-1.37, -0.884, 1.566]],
 "forces": [[-0.659, -0.047, -2.722], [0.103, 2.249, 1.564], [0.907, -0.609, -0.537], [0.395, 0.859, -0.019], [-0.962, -1.873, 0.592], [0.137, 1.485, -0.51], [0.027, -2.636, -0.883], [0.362, 1.607, -0.15], [-0.342, -0.04, 0.813], [0.333, -1.016, 0.922], [0.202, -0.068, 0.12], [-0.043, -0.369, -0.074], [-0.109, 0.017, 0.16], [-0.681, -0.31, 0.068], [0.936, 1.177, -0.493], [0.029, -0.427, 0.023], [-0.409, 0.349, 0.714], [-0.231, -0.346, 0.411]]}

N[C@@H]1CC[C@H](CO)C1=O:

Energy above the relaxed shape: 8.379 eV

{"atoms": ["N", "C", "C", "C", "C", "C", "O", "C", "O", "H", "H", "H", "H", "H", "H", "H", "H", "H", "H", "H"],
 "positions": [[1.814, 2.125, -1.059], [0.793, 0.902, -0.828], [-0.549, 1.132, -1.006], [-1.26, -0.221, -0.775], [-0.383, -1.07, 0.154], [-0.655, -0.928, 1.54], [0.256, -1.886, 2.297], [0.964, -0.465, -0.068], [1.928, -0.484, 0.674], [2.561, 1.743, -0.764], [1.644, 2.433, 0.263], [0.97, 0.353, -1.875], [-1.022, 1.941, -1.824], [-0.902, 1.857, 0.115], [-1.523, -0.484, -1.71], [-2.253, -0.303, -0.372], [-0.315, -2.091, -0.415], [-1.698, -1.778, 1.428], [-0.806, -0.117, 1.979], [1.223, -1.585, 2.182]],
 "forces": [[-9.78, 1.897, 4.781], [5.295, -2.27, -6.135], [-7.753, 5.75, 3.767], [-0.092, 1.685, 2.077], [2.348, -1.201, -6.856], [-1.392, -13.964, -0.892], [0.625, 2.193, -0.64], [1.278, 5.535, 2.118], [0.694, -1.753, -0.242], [7.937, -3.916, 1.816], [0.369, 0.045, -4.313], [0.257, 0.588, 0.895], [1.639, -2.703, 1.79], [0.824, -1.577, -2.696], [0.281, -2.408, -3.456], [-0.616, 1.262, 0.821], [-0.502, 1.049, 2.277], [2.163, 3.067, 1.522], [-1.287, 7.047, 3.433], [-2.289, -0.325, -0.065]]}

CC(=O)/N=C/N:

Energy above the relaxed shape: 5.553 eV

{"atoms": ["C", "C", "O", "N", "C", "N", "H", "H", "H", "H", "H", "H"],
 "positions": [[-0.77, -1.348, 1.466], [-0.945, -0.581, 0.201], [-1.633, -1.16, -0.789], [0.535, 0.343, 0.004], [0.465, 0.871, -1.071], [1.363, 1.622, -1.179], [0.084, -1.946, 1.813], [-1.062, -0.552, 2.316], [-1.741, -2.072, 1.536], [-0.427, 0.536, -1.884], [1.436, 2.174, -2.15], [2.177, 1.788, -0.504]],
 "forces": [[-5.324, 0.515, 3.352], [2.777, -4.461, -5.122], [3.066, 4.397, 4.585], [-6.301, -7.175, 8.041], [-10.497, -6.1, -3.929], [12.246, 12.984, -7.783], [0.184, 0.825, -0.995], [1.064, -1.683, -1.408], [2.316, 1.439, -0.242], [2.481, 1.489, 1.75], [0.308, -1.567, 3.019], [-2.319, -0.664, -1.268]]}

C#CC[C@@H]1O[C@H]1NC(C)=O:

Energy above the relaxed shape: 5.969 eV

{"atoms": ["C", "C", "C", "C", "O", "C", "N", "C", "C", "O", "H", "H", "H", "H", "H", "H", "H", "H", "H"],
 "positions": [[3.936, -0.425, -0.969], [3.056, -0.187, -0.01], [2.526, 0.034, 1.238], [1.099, 0.621, 0.797], [0.027, 0.549, 1.831], [-0.036, -0.023, 0.609], [-1.289, 0.265, -0.048], [-2.372, -0.518, -0.378], [-3.333, -0.02, -1.177], [-2.334, -1.674, 0.443], [4.487, -0.303, -1.953], [2.47, -0.84, 1.599], [2.864, 0.568, 1.995], [1.095, 1.496, 0.236], [-0.148, -1.27, 0.647], [-1.129, 1.199, -0.659], [-3.388, -0.56, -2.078], [-4.275, -0.225, -0.791], [-3.292, 0.964, -1.382]],
 "forces": [[-4.06, 1.843, 3.377], [8.585, -0.925, -8.201], [-5.451, 3.49, -4.427], [4.695, 2.043, 2.743], [1.562, 1.514, 0.909], [-8.374, -11.312, -0.194], [1.416, 5.283, -4.455], [6.961, -6.931, 9.913], [-3.388, -1.013, -2.507], [-1.376, 5.052, -4.981], [-1.162, -0.488, 1.827], [-1.562, -6.711, 3.08], [2.402, 3.329, 2.518], [0.869, 2.15, -0.274], [0.921, 3.015, 0.012], [-1.102, -2.652, 1.643], [0.295, -0.687, -1.473], [-1.738, -0.311, 1.114], [0.507, 3.307, -0.622]]}

C=CCCC#CC(=O)O:

Energy above the relaxed shape: 0.374 eV

{"atoms": ["C", "C", "C", "C", "C", "C", "C", "O", "O", "H", "H", "H", "H", "H", "H", "H", "H"],
 "positions": [[2.692, -0.183, -1.611], [1.713, 0.097, -0.753], [0.749, 1.229, -0.925], [-0.708, 0.753, -1.022], [-1.149, 0.066, 0.188], [-1.481, -0.495, 1.203], [-1.818, -1.183, 2.425], [-1.018, -1.699, 3.162], [-3.144, -1.184, 2.653], [3.362, -1.013, -1.449], [2.831, 0.347, -2.392], [1.577, -0.523, 0.126], [0.832, 1.918, -0.082], [0.994, 1.786, -1.83], [-0.817, 0.071, -1.867], [-1.367, 1.602, -1.204], [-3.27, -1.662, 3.483]],
 "forces": [[-0.931, -3.52, 5.193], [0.016, -0.114, 0.103], [0.034, -0.006, -0.009], [0.0, -0.002, 0.015], [0.012, 0.027, -0.061], [-0.01, -0.019, 0.038], [0.015, -0.028, 0.05], [-0.031, 0.026, -0.036], [0.008, -0.005, 0.003], [-0.041, -0.037, 0.089], [0.961, 3.652, -5.381], [-0.025, 0.017, 0.016], [-0.005, -0.007, -0.008], [-0.01, 0.01, -0.005], [0.001, 0.001, 0.007], [-0.002, -0.001, -0.001], [0.006, 0.005, -0.012]]}

COC[SiH2]CCC(=O)O:

Energy above the relaxed shape: 3.697 eV

{"atoms": ["C", "O", "C", "Si", "C", "C", "C", "O", "O", "H", "H", "H", "H", "H", "H", "H", "H", "H", "H", "H", "H"],
 "positions": [[2.019, 2.059, -0.32], [1.03, 1.134, -0.881], [1.415, -0.198, -0.591], [0.163, -1.449, -1.23], [-1.665, -0.729, -0.785], [-1.789, 0.022, 0.525], [-1.242, -0.634, 1.657], [-0.556, -1.53, 1.58], [-1.585, -0.041, 2.992], [1.7, 3.103, -0.584], [2.975, 1.915, -0.949], [2.36, 1.9, 0.536], [1.63, -0.213, 0.657], [2.453, -0.574, -0.999], [0.147, -1.38, -2.58], [0.305, -2.635, -0.918], [-2.314, -1.71, -0.655], [-2.126, -0.105, -1.461], [-1.201, 0.975, 0.425], [-2.9, 0.393, 0.766], [-1.019, -0.545, 3.508]],
 "forces": [[-1.338, 1.554, -10.653], [1.207, 0.424, 0.84], [2.227, -0.782, 3.175], [-3.268, 8.58, 0.934], [0.66, -4.046, 2.301], [-2.692, 3.61, -0.872], [-3.633, 4.721, 3.737], [4.316, -5.605, 0.339], [-0.884, 0.333, -4.467], [0.014, -1.124, 0.797], [-1.167, 0.224, 0.512], [1.643, -1.482, 7.979], [-0.729, -0.51, -3.128], [-1.42, 1.27, 0.351], [0.294, 0.151, -3.131], [1.1, -7.244, 2.329], [1.001, 1.8, -0.536], [-0.673, 0.977, -2.13], [-0.52, -0.577, 0.174], [2.301, -0.857, -0.537], [1.562, -1.415, 1.986]]}